Bond lengths and angles (calculated, isolated molecules, atoms numbered as in the SMILES, hydrogens last)

COC[C@@H](OC(C)=O)[S@](C)=O:

bond,length (Å)
C1-O2,1.411
O2-C3,1.407
C3-C4,1.503
C4-O5,1.423
O5-C6,1.351
C6-C7,1.495
C6=O8,1.205
C4-S9,1.853
S9-C10,1.795
S9=O11,1.484

angle,value (degrees)
C1-O2-C3,111.1
O2-C3-C4,107.5
C3-C4-O5,108.6
C3-C4-S9,109.9
O5-C4-S9,108.4
C4-O5-C6,114.2
O5-C6-C7,111.2
O5-C6-O8,122.7
C7-C6-O8,126.1
C4-S9-C10,95.5
C4-S9-O11,107.4
C10-S9-O11,106.8

NC/C=N/OC(=O)CC(=O)O:

bond,length (Å)
N1-C2,1.449
C2-C3,1.501
C3=N4,1.271
N4-O5,1.416
O5-C6,1.365
C6=O7,1.194
C6-C8,1.509
C8-C9,1.505
C9=O10,1.200
C9-O11,1.347

angle,value (degrees)
N1-C2-C3,116.9
C2-C3-N4,119.6
C3-N4-O5,109.6
N4-O5-C6,113.1
O5-C6-O7,118.1
O5-C6-C8,117.4
O7-C6-C8,124.5
C6-C8-C9,112.4
C8-C9-O10,125.5
C8-C9-O11,111.3
O10-C9-O11,123.2

NC/C=N\OC(=O)CC(=O)O:

bond,length (Å)
N1-C2,1.459
C2-C3,1.507
C3=N4,1.276
N4-O5,1.424
O5-C6,1.364
C6=O7,1.195
C6-C8,1.506
C8-C9,1.506
C9=O10,1.202
C9-O11,1.344

angle,value (degrees)
N1-C2-C3,113.6
C2-C3-N4,126.5
C3-N4-O5,109.4
N4-O5-C6,113.5
O5-C6-O7,118.1
O5-C6-C8,117.5
O7-C6-C8,124.4
C6-C8-C9,111.3
C8-C9-O10,125.5
C8-C9-O11,111.1
O10-C9-O11,123.4

C/N=C\C=C\CF:

bond,length (Å)
C1-N2,1.458
N2=C3,1.276
C3-C4,1.463
C4=C5,1.337
C5-C6,1.488
C6-F7,1.381

angle,value (degrees)
C1-N2-C3,118.1
N2-C3-C4,127.9
C3-C4-C5,120.7
C4-C5-C6,124.7
C5-C6-F7,111.3